Heats of reaction (calculated, isolated molecules, 298.15 K, from a machine-learned potential, ±2 kJ/mol)

reaction: type, reaction enthalpy (kJ/mol)
- Fc1ccc(CCBr)[nH]1 = C=Cc1ccc(F)[nH]1 + Br (hydrogen bromide): reverse of the addition of hydrogen bromide to the C=C bond, 58.0
- CCO[N+](=O)[O-] (ethyl nitrate) + CN (methylamine) = NCCO[N+](=O)[O-] + C (methane): reverse of the exchange of groups with methane, -18.7